Bond dissociation enthalpies (calculated, gas phase, 298.15 K, some bonds left out, machine-learned potential, ±3 kJ/mol)

**COc1ncoc1C(=O)CC1CCCC1C(C)c1ncccc1F**

bond: radicals formed | bond dissociation enthalpy (kJ/mol)
C-O: methyl radical ([CH3]) + CC(c1ncccc1F)C1CCCC1CC(=O)c1ocnc1[O] | 267
C-C: COc1ncoc1C(=O)CC1[CH]CCC1 + C[CH]c1ncccc1F | 318
C-C: COc1ncoc1C(=O)CC1CCCC1[CH]c1ncccc1F + methyl radical ([CH3]) | 325
C-C: [CH2]C(=O)c1ocnc1OC + CC(c1ncccc1F)C1[CH]CCC1 | 349
C-C: COc1ncoc1[C]=O + [CH2]C1CCCC1C(C)c1ncccc1F | 367
C-H: COc1ncoc1C(=O)CC1CCCC1[C](C)c1ncccc1F + hydrogen atom ([H]) | 369
C-H: COc1ncoc1C(=O)[CH]C1CCCC1C(C)c1ncccc1F + hydrogen atom ([H]) | 387
C-H: COc1ncoc1C(=O)C[C]1CCCC1C(C)c1ncccc1F + hydrogen atom ([H]) | 400
C-H: COc1ncoc1C(=O)CC1[CH]CCC1C(C)c1ncccc1F + hydrogen atom ([H]) | 406
C-H: COc1ncoc1C(=O)CC1CCC[C]1C(C)c1ncccc1F + hydrogen atom ([H]) | 407
C-H: COc1ncoc1C(=O)CC1C[CH]CC1C(C)c1ncccc1F + hydrogen atom ([H]) | 413
C-H: COc1ncoc1C(=O)CC1CC[CH]C1C(C)c1ncccc1F + hydrogen atom ([H]) | 416
C-C: C[CH]C1CCCC1CC(=O)c1ocnc1OC + Fc1[c]nccc1 | 423
C-H: [CH2]Oc1ncoc1C(=O)CC1CCCC1C(C)c1ncccc1F + hydrogen atom ([H]) | 425
C-H: [CH2]C(c1ncccc1F)C1CCCC1CC(=O)c1ocnc1OC + hydrogen atom ([H]) | 436
C-H: COc1ncoc1C(=O)CC1CCCC1C(C)c1n[c]ccc1F + hydrogen atom ([H]) | 460
C-O: methoxy radical (C[O]) + CC(c1ncccc1F)C1CCCC1CC(=O)c1[c]nco1 | 464
C-C: COc1[c]ocn1 + CC(c1ncccc1F)C1CCCC1C[C]=O | 468
C-H: COc1ncoc1C(=O)CC1CCCC1C(C)c1nc[c]cc1F + hydrogen atom ([H]) | 483
C-H: COc1ncoc1C(=O)CC1CCCC1C(C)c1ncc[c]c1F + hydrogen atom ([H]) | 487
C-H: COc1n[c]oc1C(=O)CC1CCCC1C(C)c1ncccc1F + hydrogen atom ([H]) | 506
C-F: COc1ncoc1C(=O)CC1CCCC1C(C)c1[c]cccn1 + fluorine atom ([F]) | 526

**COc1ncon1**

C-O: methyl radical ([CH3]) + [O]c1ncon1 | 305
C-H: [CH2]Oc1ncon1 + hydrogen atom ([H]) | 419
C-O: methoxy radical (C[O]) + [c]1ncon1 | 467
C-H: COc1n[c]on1 + hydrogen atom ([H]) | 497

**COc1ncsc1CNc1cccc2c1CC(OC(F)(F)F)CS2**

C-N: [CH2]c1scnc1OC + [NH]c1cccc2c1CC(OC(F)(F)F)CS2 | 236
C-O: methyl radical ([CH3]) + [O]c1ncsc1CNc1cccc2c1CC(OC(F)(F)F)CS2 | 251
C-H: COc1ncsc1[CH]Nc1cccc2c1CC(OC(F)(F)F)CS2 + hydrogen atom ([H]) | 333
C-H: COc1ncsc1CNc1cccc2c1[CH]C(OC(F)(F)F)CS2 + hydrogen atom ([H]) | 359
N-H: COc1ncsc1C[N]c1cccc2c1CC(OC(F)(F)F)CS2 + hydrogen atom ([H]) | 368
C-H: COc1ncsc1CNc1cccc2c1CC(OC(F)(F)F)[CH]S2 + hydrogen atom ([H]) | 382
C-H: [CH2]Oc1ncsc1CNc1cccc2c1CC(OC(F)(F)F)CS2 + hydrogen atom ([H]) | 412
C-O: COc1ncsc1CNc1cccc2c1C[CH]CS2 + [O]C(F)(F)F | 414
C-H: COc1ncsc1CNc1cccc2c1C[C](OC(F)(F)F)CS2 + hydrogen atom ([H]) | 414
C-N: COc1ncsc1C[NH] + FC(F)(F)OC1CSc2ccc[c]c2C1 | 425
C-C: COc1[c]scn1 + [CH2]Nc1cccc2c1CC(OC(F)(F)F)CS2 | 429
C-O: COc1ncsc1CNc1cccc2c1CC([O])CS2 + F[C](F)F | 441
C-O: methoxy radical (C[O]) + FC(F)(F)OC1CSc2cccc(NCc3[c]ncs3)c2C1 | 442
C-H: COc1n[c]sc1CNc1cccc2c1CC(OC(F)(F)F)CS2 + hydrogen atom ([H]) | 469
C-H: COc1ncsc1CNc1[c]ccc2c1CC(OC(F)(F)F)CS2 + hydrogen atom ([H]) | 469
C-H: COc1ncsc1CNc1c[c]cc2c1CC(OC(F)(F)F)CS2 + hydrogen atom ([H]) | 471
C-H: COc1ncsc1CNc1cc[c]c2c1CC(OC(F)(F)F)CS2 + hydrogen atom ([H]) | 476
C-F: COc1ncsc1CNc1cccc2c1CC(O[C](F)F)CS2 + fluorine atom ([F]) | 535

**COc1ncsn1**

C-O: methyl radical ([CH3]) + [O]c1ncsn1 | 300
C-H: [CH2]Oc1ncsn1 + hydrogen atom ([H]) | 416
C-O: methoxy radical (C[O]) + [c]1ncsn1 | 454
C-H: COc1n[c]sn1 + hydrogen atom ([H]) | 472

**COc1nn(C)nc1Br**

C-O: methyl radical ([CH3]) + Cn1nc([O])c(Br)n1 | 266
C-N: COC1=N[N]N=C1Br + methyl radical ([CH3]) | 354
C-Br: COc1[c]nn(C)n1 + bromine atom ([Br]) | 362
C-H: [CH2]n1nc(Br)c(OC)n1 + hydrogen atom ([H]) | 390
C-H: [CH2]Oc1nn(C)nc1Br + hydrogen atom ([H]) | 414
C-O: methoxy radical (C[O]) + Cn1n[c]c(Br)n1 | 458

**COc1nnc(C(=O)NC2CCSC2)cc1OC(F)(F)F**

C-O: methyl radical ([CH3]) + [O]c1nnc(C(=O)NC2CCSC2)cc1OC(F)(F)F | 320
C-O: COc1nnc(C(=O)NC2CCSC2)cc1[O] + F[C](F)F | 342
C-H: COc1nnc(C(=O)NC2C[CH]SC2)cc1OC(F)(F)F + hydrogen atom ([H]) | 379
C-H: COc1nnc(C(=O)NC2[CH]SCC2)cc1OC(F)(F)F + hydrogen atom ([H]) | 382
C-H: COc1nnc(C(=O)N[C]2CCSC2)cc1OC(F)(F)F + hydrogen atom ([H]) | 388
C-H: COc1nnc(C(=O)NC2[CH]CSC2)cc1OC(F)(F)F + hydrogen atom ([H]) | 415
C-H: [CH2]Oc1nnc(C(=O)NC2CCSC2)cc1OC(F)(F)F + hydrogen atom ([H]) | 418
C-C: COc1nn[c]cc1OC(F)(F)F + O=[C]NC1CCSC1 | 429
C-O: methoxy radical (C[O]) + O=C(NC1CCSC1)c1cc(OC(F)(F)F)[c]nn1 | 435
C-N: COc1nnc([C]=O)cc1OC(F)(F)F + [NH]C1CCSC1 | 438
C-O: COc1[c]cc(C(=O)NC2CCSC2)nn1 + [O]C(F)(F)F | 447
N-H: COc1nnc(C(=O)[N]C2CCSC2)cc1OC(F)(F)F + hydrogen atom ([H]) | 473
C-H: COc1nnc(C(=O)NC2CCSC2)[c]c1OC(F)(F)F + hydrogen atom ([H]) | 484
C-F: COc1nnc(C(=O)NC2CCSC2)cc1O[C](F)F + fluorine atom ([F]) | 528

**COc1nnc(C(NC(=O)C2(C)CCCS2)OC(F)(F)F)o1**

C-O: methyl radical ([CH3]) + CC1(C(=O)NC(OC(F)(F)F)c2nnc([O])o2)CCCS1 | 267
C-C: COc1nnc(C(NC(=O)[C]2CCCS2)OC(F)(F)F)o1 + methyl radical ([CH3]) | 317
C-O: COc1nnc([CH]NC(=O)C2(C)CCCS2)o1 + [O]C(F)(F)F | 332
C-C: COc1nnc(C(N[C]=O)OC(F)(F)F)o1 + C[C]1CCCS1 | 350
C-N: COc1nnc([CH]OC(F)(F)F)o1 + CC1(C([NH])=O)CCCS1 | 369
C-H: COc1nnc([C](NC(=O)C2(C)CCCS2)OC(F)(F)F)o1 + hydrogen atom ([H]) | 383
C-H: COc1nnc(C(NC(=O)C2(C)CC[CH]S2)OC(F)(F)F)o1 + hydrogen atom ([H]) | 388
C-H: COc1nnc(C(NC(=O)C2(C)C[CH]CS2)OC(F)(F)F)o1 + hydrogen atom ([H]) | 410
C-H: COc1nnc(C(NC(=O)C2(C)[CH]CCS2)OC(F)(F)F)o1 + hydrogen atom ([H]) | 415
C-H: [CH2]Oc1nnc(C(NC(=O)C2(C)CCCS2)OC(F)(F)F)o1 + hydrogen atom ([H]) | 423
C-N: COc1nnc(C([NH])OC(F)(F)F)o1 + CC1([C]=O)CCCS1 | 425
C-H: [CH2]C1(C(=O)NC(OC(F)(F)F)c2nnc(OC)o2)CCCS1 + hydrogen atom ([H]) | 426
C-O: COc1nnc(C([O])NC(=O)C2(C)CCCS2)o1 + F[C](F)F | 436
N-H: COc1nnc(C([N]C(=O)C2(C)CCCS2)OC(F)(F)F)o1 + hydrogen atom ([H]) | 449
C-C: COc1nn[c]o1 + CC1(C(=O)N[CH]OC(F)(F)F)CCCS1 | 458
C-O: methoxy radical (C[O]) + CC1(C(=O)NC(OC(F)(F)F)c2nn[c]o2)CCCS1 | 481
C-F: COc1nnc(C(NC(=O)C2(C)CCCS2)O[C](F)F)o1 + fluorine atom ([F]) | 535

**COc1nnc(C)[nH]1**

C-O: methyl radical ([CH3]) + Cc1nnc([O])[nH]1 | 250
N-H: COC1=NN=C(C)[N]1 + hydrogen atom ([H]) | 380
C-H: [CH2]c1nnc(OC)[nH]1 + hydrogen atom ([H]) | 380
C-H: [CH2]Oc1nnc(C)[nH]1 + hydrogen atom ([H]) | 418
C-O: methoxy radical (C[O]) + Cc1nn[c][nH]1 | 463
C-C: COc1nn[c][nH]1 + methyl radical ([CH3]) | 468